Electron affinities of radicals, calculated (isolated molecules, 298.15 K, ±0.5 kcal/mol)

radical                  anion                     electron affinity (kcal/mol)
O=C1OC(Cl)C[C]1C(F)(F)F  O=C1OC(Cl)C[C-]1C(F)(F)F  71.9
O=C1OC(Cl)C[C]1Cl        O=C1OC(Cl)C[C-]1Cl        55.2
O=C1OC(Cl)C[C]1O         O=C1OC(Cl)C[C-]1O         39.4
[O]C1CC(Cl)OC1=O         O=C1OC(Cl)CC1[O-]         68.9
O=C1OC(Cl)C[C]1c1ccccc1  O=C1OC(Cl)C[C-]1c1ccccc1  55.5
O=C1OC(F)C[C]1C(F)(F)F   O=C1OC(F)C[C-]1C(F)(F)F   69.8